Reaction thermochemistry, calculated (isolated molecules, 298.15 K, ±0.8 kcal/mol)

| reaction | type | ΔH (kcal/mol) |
| --- | --- | --- |
| Nc1cc(Br)cc(C=O)c1 + CN -> CN=Cc1cc(N)cc(Br)c1 + O | imine formation with methylamine | -5.5 |
| Nc1cc(Br)cc(C=O)c1 + ClCl -> Nc1cc(Br)cc(C=O)c1Cl + Cl | chlorination of the aromatic ring | -27.7 |
| Nc1cc(Br)cc(Cc2ccccc2)c1 + O[N+](=O)[O-] -> Nc1cc(Cc2ccccc2)cc(Br)c1[N+](=O)[O-] + O | nitration of the aromatic ring with nitric acid | -24.9 |
| Nc1cc(Br)cc(Cc2ccccc2)c1 + O[N+](=O)[O-] -> Nc1cc(Br)c([N+](=O)[O-])c(Cc2ccccc2)c1 + O | nitration of the aromatic ring with nitric acid | -24.5 |
| Nc1cc(C2CC2)cc(C(F)(F)F)c1 + ClCl -> Nc1cc(C2CC2)c(Cl)c(C(F)(F)F)c1 + Cl | chlorination of the aromatic ring | -25.0 |
| Nc1cc(C2CC2)cc(C(F)(F)F)c1 + [H][H] -> CCCc1cc(N)cc(C(F)(F)F)c1 | opening of the three-membered ring with hydrogen | -35.6 |